Weakest bonds, computed (isolated molecules, 298.15 K, from a machine-learned potential, ±0.5 kcal/mol):

molecule	weakest bond	bond dissociation enthalpy (kcal/mol)
COOCC(=O)NCC(N)=O	O-O	38.7
O=C1CCCN1[N+](=O)[O-]	N-N	46.7